## Conformers (computed, gas phase, atoms numbered as in the SMILES, hydrogens last, machine-learned potential, ±0.1 kcal/mol)

### CC(=O)N/C=C\C=C\C(=O)O

conformer: shape | relative energy (kcal/mol)
- 1: C1-C2-N4-C5 -178°; C2-N4-C5-C6 180°; C5-C6-C7-C8 -180°; C7-C8-C9-O10 0°; C8-C9-O11-H20 180° | 0.00
- 2: C1-C2-N4-C5 178°; C2-N4-C5-C6 -180°; C5-C6-C7-C8 -179°; C7-C8-C9-O10 -180°; C8-C9-O11-H20 -180° | 0.77
- 3: C1-C2-N4-C5 0°; C2-N4-C5-C6 -180°; C5-C6-C7-C8 -180°; C7-C8-C9-O10 0°; C8-C9-O11-H20 180° | 1.82
- 4: C1-C2-N4-C5 173°; C2-N4-C5-C6 -178°; C5-C6-C7-C8 -31°; C7-C8-C9-O10 179°; C8-C9-O11-H20 180° | 2.70
- 5: C1-C2-N4-C5 5°; C2-N4-C5-C6 178°; C5-C6-C7-C8 30°; C7-C8-C9-O10 3°; C8-C9-O11-H20 -180° | 4.24

### CC(=O)N/C=C/C=C/[C@H]1CO1

- 1: C1-C2-N4-C5 -179°; C2-N4-C5-C6 180°; C5-C6-C7-C8 179°; C7-C8-C9-C10 153° | 0.00
- 2: C1-C2-N4-C5 -177°; C2-N4-C5-C6 180°; C5-C6-C7-C8 180°; C7-C8-C9-C10 -68° | 0.79
- 3: C1-C2-N4-C5 0°; C2-N4-C5-C6 178°; C5-C6-C7-C8 180°; C7-C8-C9-C10 -69° | 1.87
- 4: C1-C2-N4-C5 177°; C2-N4-C5-C6 1°; C5-C6-C7-C8 179°; C7-C8-C9-C10 -69° | 2.33
- 5: C1-C2-N4-C5 0°; C2-N4-C5-C6 -179°; C5-C6-C7-C8 -179°; C7-C8-C9-C10 37° | 3.64

### CC(=O)N/C=C/C=C\[C@H]1CO1

- 1: C1-C2-N4-C5 178°; C2-N4-C5-C6 180°; C5-C6-C7-C8 -179°; C7-C8-C9-C10 152° | 0.00
- 2: C1-C2-N4-C5 179°; C2-N4-C5-C6 179°; C5-C6-C7-C8 -180°; C7-C8-C9-C10 -76° | 0.43
- 3: C1-C2-N4-C5 177°; C2-N4-C5-C6 -179°; C5-C6-C7-C8 -179°; C7-C8-C9-C10 -77° | 0.43
- 4: C1-C2-N4-C5 1°; C2-N4-C5-C6 -179°; C5-C6-C7-C8 -179°; C7-C8-C9-C10 -71° | 1.91
- 5: C1-C2-N4-C5 -177°; C2-N4-C5-C6 -1°; C5-C6-C7-C8 179°; C7-C8-C9-C10 84° | 3.09